Computed electron affinities of radicals (gas phase, 298.15 K, ±0.5 kcal/mol):

| radical | anion | electron affinity (kcal/mol) |
| --- | --- | --- |
| Nc1cccc(C(=O)[CH]O)c1 | Nc1cccc(C(=O)[CH-]O)c1 | 39.1 |
| [NH]c1cccc(C(=O)CO)c1 | [NH-]c1cccc(C(=O)CO)c1 | 50.3 |
| Nc1cccc(C(=O)C[O])c1 | Nc1cccc(C(=O)C[O-])c1 | 56.7 |
| Fc1ccc2ccc([S])nc2c1 | Fc1ccc2ccc([S-])nc2c1 | 68.6 |
| C=COC(C=C[S])c1ccc(C#N)cc1 | C=COC(C=C[S-])c1ccc(C#N)cc1 | 69.2 |